## Tautomeric equilibria (computed, gas phase, 298.15 K, machine-learned potential, ±0.5 kcal/mol)

tautomer A: tautomer B | ΔH (A to B) (kcal/mol) | ΔG (A to B) (kcal/mol)
CC(C=O)=C1C=CNC=C1: CC(C=O)c1ccncc1 | -10.8 | -11.3
CC(=CO)c1ccncc1: CC(C=O)c1ccncc1 | -5.1 | -5.6